Bond strengths (computed, gas phase, 298.15 K, ±0.02 eV):

Cc1ccc(CC(O)O)cc1:

bond: radicals formed | bond dissociation enthalpy (eV)
C-C: [CH2]c1ccc(C)cc1 + O[CH]O | 3.468
C-H: [CH2]c1ccc(CC(O)O)cc1 + [H] (hydrogen atom) | 3.878
C-H: Cc1ccc([CH]C(O)O)cc1 + [H] (hydrogen atom) | 3.917
C-H: Cc1ccc(C[C](O)O)cc1 + [H] (hydrogen atom) | 4.144
C-O: Cc1ccc(C[CH]O)cc1 + [OH] (hydroxyl radical) | 4.344
C-C: [CH3] (methyl radical) + OC(O)Cc1cc[c]cc1 | 4.480
C-C: Cc1cc[c]cc1 + [CH2]C(O)O | 4.563
O-H: Cc1ccc(CC([O])O)cc1 + [H] (hydrogen atom) | 4.633
C-H: Cc1[c]cc(CC(O)O)cc1 + [H] (hydrogen atom) | 4.871
C-H: Cc1c[c]c(CC(O)O)cc1 + [H] (hydrogen atom) | 4.874

N#CC(O)(O)Cc1ccc(N)cc1:

C-C: N#C[C](O)O + [CH2]c1ccc(N)cc1 | 3.111
C-O: N#C[C](O)Cc1ccc(N)cc1 + [OH] (hydroxyl radical) | 3.872
N-H: N#CC(O)(O)Cc1ccc([NH])cc1 + [H] (hydrogen atom) | 3.989
C-H: N#CC(O)(O)[CH]c1ccc(N)cc1 + [H] (hydrogen atom) | 4.087
C-N: N#CC(O)(O)Cc1cc[c]cc1 + [NH2] (amino radical) | 4.552
C-C: [CH2]C(O)(O)C#N + Nc1cc[c]cc1 | 4.684
O-H: N#CC([O])(O)Cc1ccc(N)cc1 + [H] (hydrogen atom) | 4.759
C-C: [C]#N + Nc1ccc(C[C](O)O)cc1 | 4.859
C-H: N#CC(O)(O)Cc1[c]cc(N)cc1 + [H] (hydrogen atom) | 4.884
C-H: N#CC(O)(O)Cc1c[c]c(N)cc1 + [H] (hydrogen atom) | 4.914

N#CCC(O)(O)CCO:

C-C: [CH2]C#N + OCC[C](O)O | 3.520
C-C: [CH2]C(O)(O)CC#N + [CH2]O | 3.949
C-C: N#CC[C](O)O + [CH2]CO | 3.989
C-H: N#C[CH]C(O)(O)CCO + [H] (hydrogen atom) | 4.129
C-H: N#CCC(O)(O)C[CH]O + [H] (hydrogen atom) | 4.169
C-O: [CH2]CC(O)(O)CC#N + [OH] (hydroxyl radical) | 4.181
C-O: N#CC[C](O)CCO + [OH] (hydroxyl radical) | 4.306
C-H: N#CCC(O)(O)[CH]CO + [H] (hydrogen atom) | 4.453
O-H: N#CCC(O)(O)CC[O] + [H] (hydrogen atom) | 4.597
O-H: N#CCC([O])(O)CCO + [H] (hydrogen atom) | 4.744
C-C: [C]#N + [CH2]C(O)(O)CCO | 5.304

N#CCC(O)(O)Cc1ccc(Cl)cc1:

C-C: N#CC[C](O)O + [CH2]c1ccc(Cl)cc1 | 3.365
C-C: [CH2]C#N + O[C](O)Cc1ccc(Cl)cc1 | 3.549
C-H: N#CCC(O)(O)[CH]c1ccc(Cl)cc1 + [H] (hydrogen atom) | 3.953
C-H: N#C[CH]C(O)(O)Cc1ccc(Cl)cc1 + [H] (hydrogen atom) | 4.142
C-Cl: N#CCC(O)(O)Cc1cc[c]cc1 + [Cl] (chlorine atom) | 4.204
C-O: N#CC[C](O)Cc1ccc(Cl)cc1 + [OH] (hydroxyl radical) | 4.367
C-C: [CH2]C(O)(O)CC#N + Clc1cc[c]cc1 | 4.600
O-H: N#CCC([O])(O)Cc1ccc(Cl)cc1 + [H] (hydrogen atom) | 4.689
C-H: N#CCC(O)(O)Cc1[c]cc(Cl)cc1 + [H] (hydrogen atom) | 4.899
C-H: N#CCC(O)(O)Cc1c[c]c(Cl)cc1 + [H] (hydrogen atom) | 4.971
C-C: [C]#N + [CH2]C(O)(O)Cc1ccc(Cl)cc1 | 5.276